Computed bond dissociation enthalpies (gas phase, 298.15 K, machine-learned potential, ±2 kJ/mol)

**CC(=O)Nc1cc(CO)ccn1**

bond: radicals formed | bond dissociation enthalpy (kJ/mol)
C-O: [CH2]c1ccnc(NC(C)=O)c1 + hydroxyl radical ([OH]) | 345
C-H: CC(=O)Nc1cc([CH]O)ccn1 + hydrogen atom ([H]) | 347
C-N: acetyl radical (C[C]=O) + [NH]c1cc(CO)ccn1 | 367
C-C: methyl radical ([CH3]) + O=[C]Nc1cc(CO)ccn1 | 371
C-H: [CH2]C(=O)Nc1cc(CO)ccn1 + hydrogen atom ([H]) | 410
C-C: CC(=O)Nc1c[c]ccn1 + [CH2]O | 416
O-H: CC(=O)Nc1cc(C[O])ccn1 + hydrogen atom ([H]) | 439
N-H: CC(=O)[N]c1cc(CO)ccn1 + hydrogen atom ([H]) | 439
C-H: CC(=O)Nc1cc(CO)c[c]n1 + hydrogen atom ([H]) | 452
C-N: CC([NH])=O + OCc1c[c]ncc1 | 466
C-H: CC(=O)Nc1[c]c(CO)ccn1 + hydrogen atom ([H]) | 477
C-H: CC(=O)Nc1cc(CO)[c]cn1 + hydrogen atom ([H]) | 482

**CC(=O)Nc1cc(Cc2ccccc2)ccn1**

C-H: CC(=O)Nc1cc([CH]c2ccccc2)ccn1 + hydrogen atom ([H]) | 350
C-N: acetyl radical (C[C]=O) + [NH]c1cc(Cc2ccccc2)ccn1 | 366
C-C: methyl radical ([CH3]) + O=[C]Nc1cc(Cc2ccccc2)ccn1 | 370
C-C: CC(=O)Nc1c[c]ccn1 + benzyl radical ([CH2]c1ccccc1) | 382
C-C: [CH2]c1ccnc(NC(C)=O)c1 + phenyl radical ([c]1ccccc1) | 384
C-H: [CH2]C(=O)Nc1cc(Cc2ccccc2)ccn1 + hydrogen atom ([H]) | 410
N-H: CC(=O)[N]c1cc(Cc2ccccc2)ccn1 + hydrogen atom ([H]) | 437
C-H: CC(=O)Nc1cc(Cc2ccccc2)c[c]n1 + hydrogen atom ([H]) | 452
C-N: CC([NH])=O + [c]1cc(Cc2ccccc2)ccn1 | 465
C-H: CC(=O)Nc1cc(Cc2[c]cccc2)ccn1 + hydrogen atom ([H]) | 471
C-H: CC(=O)Nc1cc(Cc2c[c]ccc2)ccn1 + hydrogen atom ([H]) | 471
C-H: CC(=O)Nc1cc(Cc2cc[c]cc2)ccn1 + hydrogen atom ([H]) | 472
C-H: CC(=O)Nc1[c]c(Cc2ccccc2)ccn1 + hydrogen atom ([H]) | 477
C-H: CC(=O)Nc1cc(Cc2ccccc2)[c]cn1 + hydrogen atom ([H]) | 479

**CC(=O)Nc1cc(N)ccn1**

C-C: methyl radical ([CH3]) + Nc1ccnc(N[C]=O)c1 | 370
C-N: acetyl radical (C[C]=O) + [NH]c1cc(N)ccn1 | 370
N-H: CC(=O)Nc1cc([NH])ccn1 + hydrogen atom ([H]) | 405
C-H: [CH2]C(=O)Nc1cc(N)ccn1 + hydrogen atom ([H]) | 410
N-H: CC(=O)[N]c1cc(N)ccn1 + hydrogen atom ([H]) | 441
C-N: CC(=O)Nc1c[c]ccn1 + amino radical ([NH2]) | 448
C-H: CC(=O)Nc1cc(N)c[c]n1 + hydrogen atom ([H]) | 452
C-N: CC([NH])=O + Nc1c[c]ncc1 | 467
C-H: CC(=O)Nc1[c]c(N)ccn1 + hydrogen atom ([H]) | 480
C-H: CC(=O)Nc1cc(N)[c]cn1 + hydrogen atom ([H]) | 481

**CC(=O)Nc1cc(S)ccn1**

S-H: CC(=O)Nc1cc([S])ccn1 + hydrogen atom ([H]) | 356
C-N: acetyl radical (C[C]=O) + [NH]c1cc(S)ccn1 | 369
C-S: CC(=O)Nc1c[c]ccn1 + sulfanyl radical ([SH]) | 371
C-C: methyl radical ([CH3]) + O=[C]Nc1cc(S)ccn1 | 372
C-H: [CH2]C(=O)Nc1cc(S)ccn1 + hydrogen atom ([H]) | 410
N-H: CC(=O)[N]c1cc(S)ccn1 + hydrogen atom ([H]) | 433
C-H: CC(=O)Nc1cc(S)c[c]n1 + hydrogen atom ([H]) | 453
C-N: CC([NH])=O + Sc1c[c]ncc1 | 466
C-H: CC(=O)Nc1[c]c(S)ccn1 + hydrogen atom ([H]) | 477
C-H: CC(=O)Nc1cc(S)[c]cn1 + hydrogen atom ([H]) | 481